A relaxed molecule: computed positions (Å); atoms in the order of the SMILES, hydrogens last

atom	x (Å)	y (Å)	z (Å)
C1	0.427	1.577	-5.276
C2	-0.327	1.148	-4.440
C3	-1.228	0.657	-3.402
C4	-0.935	1.250	-2.033
O5	-1.830	1.664	-1.333
C6	0.510	1.282	-1.582
C7	0.608	1.039	-0.088
C8	0.114	-0.343	0.287
O9	-0.289	-1.103	-0.583
Si10	0.114	-0.963	2.109
C11	1.619	-2.050	2.291
C12	-1.455	-1.934	2.336
C13	0.205	0.499	3.266
H14	1.085	1.949	-6.021
H15	-1.111	-0.425	-3.295
H16	-2.266	0.867	-3.650
H17	1.082	0.544	-2.141
H18	0.909	2.265	-1.842
H19	0.012	1.769	0.465
H20	1.636	1.147	0.269
H21	2.540	-1.487	2.138
H22	1.659	-2.490	3.289
H23	1.593	-2.862	1.564
H24	-1.487	-2.404	3.320
H25	-1.523	-2.714	1.578
H26	-2.330	-1.293	2.237
H27	1.114	1.080	3.104
H28	-0.647	1.165	3.130
H29	0.205	0.168	4.305

Bonds of each atom but hydrogen, with their lengths:
C1: C2 1.205, H14 1.061
C2: C1 1.205, C3 1.460
C3: C2 1.460, C4 1.520, H15 1.094, H16 1.088
C4: C3 1.520, O5 1.209, C6 1.514
O5: C4 1.209
C6: C4 1.514, C7 1.517, H17 1.088, H18 1.092
C7: C6 1.517, C8 1.515, H19 1.093, H20 1.094
C8: C7 1.515, O9 1.223, Si10 1.925
O9: C8 1.223
Si10: C8 1.925, C11 1.865, C12 1.859, C13 1.867
C11: Si10 1.865, H21 1.090, H22 1.091, H23 1.090
C12: Si10 1.859, H24 1.091, H25 1.090, H26 1.089
C13: Si10 1.867, H27 1.091, H28 1.090, H29 1.090

Double bonds: C4=O5, C8=O9
Triple bond: C1#C2

SMILES: C#CCC(=O)CCC(=O)[Si](C)(C)C